Calculated isomers (isolated molecules, 298.15 K)

**C5H7NO (±0.17 kcal/mol)**

isomer: enthalpy above the lowest of these (kcal/mol)
C/C(=C\C#N)CO: 0.0
C/C(=C/C#N)CO: 0.9

**C16H18N4O3S (±0.3 kcal/mol)**

CC(=O)Nc1ccc(NC(=O)[C@H]2Cc3nnsc3[C@@H](CO)C2)cc1: 0.0
CC(=O)Nc1ccc(NC(=O)[C@H]2Cc3nnsc3[C@H](CO)C2)cc1: 1.1

**C7H12O2 (±0.19 kcal/mol)**

CC[C@H](C=O)C[C@H]1CO1: 0.0
CC[C@H](C=O)C[C@@H]1CO1: 0.1

**C5H8N2O3 (±0.5 kcal/mol)**

NC(=O)N1C[C@H](O)CC1=O: 0.0
NC(=O)[C@H]1C[C@@H](N)C(=O)O1: 11.0
CO[C@H]1C(=O)NC(=O)[C@@H]1N: 24.5
CC(=O)N[C@H]1C[C@H]1[N+](=O)[O-]: 101.3
CC/C=N/C(=O)C[N+](=O)[O-]: 101.7
C=C(CO/C=C\N)[N+](=O)[O-]: 128.9

**C13H14O4 (±0.3 kcal/mol)**

O=C(O)C/C=C/C(=O)OCCc1ccccc1: 0.0
O=C(O)C/C=C\C(=O)OCCc1ccccc1: 0.1

**C6H10N2O3 (±0.2 kcal/mol)**

NC[C@H]1C[C@H](C(N)=O)C(=O)O1: 0.0
NC[C@H]1C[C@@H](C(N)=O)C(=O)O1: 0.5